Computed bond strengths (gas phase, 298.15 K, from a machine-learned potential, ±2 kJ/mol)

**CON1CC(S(C)(=O)=O)CC1=O**

{"bond": "C-O", "radicals_formed": "[CH3] + CS(=O)(=O)C1CC(=O)N([O])C1", "bond_dissociation_enthalpy_kj_per_mol": 243.9}
{"bond": "N-O", "radicals_formed": "C[O] + CS(=O)(=O)C1C[N]C(=O)C1", "bond_dissociation_enthalpy_kj_per_mol": 250.1}
{"bond": "C-S", "radicals_formed": "CON1C[CH]CC1=O + C[S](=O)=O", "bond_dissociation_enthalpy_kj_per_mol": 290.8}
{"bond": "C-S", "radicals_formed": "CON1CC([S](=O)=O)CC1=O + [CH3]", "bond_dissociation_enthalpy_kj_per_mol": 301.4}
{"bond": "C-H", "radicals_formed": "CON1[CH]C(S(C)(=O)=O)CC1=O + [H]", "bond_dissociation_enthalpy_kj_per_mol": 384.7}
{"bond": "C-H", "radicals_formed": "CON1CC(S(C)(=O)=O)[CH]C1=O + [H]", "bond_dissociation_enthalpy_kj_per_mol": 394.7}
{"bond": "C-H", "radicals_formed": "CON1C[C](S(C)(=O)=O)CC1=O + [H]", "bond_dissociation_enthalpy_kj_per_mol": 412.2}
{"bond": "C-H", "radicals_formed": "[CH2]ON1CC(S(C)(=O)=O)CC1=O + [H]", "bond_dissociation_enthalpy_kj_per_mol": 417.6}
{"bond": "C-H", "radicals_formed": "[CH2]S(=O)(=O)C1CC(=O)N(OC)C1 + [H]", "bond_dissociation_enthalpy_kj_per_mol": 437.7}

**OB(O)Cc1ccccc1**

{"bond": "C-H", "radicals_formed": "OB(O)[CH]c1ccccc1 + [H]", "bond_dissociation_enthalpy_kj_per_mol": 364.1}
{"bond": "C-B", "radicals_formed": "O[B]O + [CH2]c1ccccc1", "bond_dissociation_enthalpy_kj_per_mol": 389.5}
{"bond": "C-C", "radicals_formed": "[CH2]B(O)O + [c]1ccccc1", "bond_dissociation_enthalpy_kj_per_mol": 418.4}
{"bond": "C-H", "radicals_formed": "OB(O)Cc1[c]cccc1 + [H]", "bond_dissociation_enthalpy_kj_per_mol": 469.8}
{"bond": "C-H", "radicals_formed": "OB(O)Cc1c[c]ccc1 + [H]", "bond_dissociation_enthalpy_kj_per_mol": 470.8}
{"bond": "C-H", "radicals_formed": "OB(O)Cc1cc[c]cc1 + [H]", "bond_dissociation_enthalpy_kj_per_mol": 473.1}
{"bond": "O-H", "radicals_formed": "[O]B(O)Cc1ccccc1 + [H]", "bond_dissociation_enthalpy_kj_per_mol": 480.1}
{"bond": "B-O", "radicals_formed": "[OH] + O[B]Cc1ccccc1", "bond_dissociation_enthalpy_kj_per_mol": 628.0}

**CCOCC#N**

{"bond": "C-O", "radicals_formed": "CC[O] + [CH2]C#N", "bond_dissociation_enthalpy_kj_per_mol": 316.5}
{"bond": "C-H", "radicals_formed": "CCO[CH]C#N + [H]", "bond_dissociation_enthalpy_kj_per_mol": 363.4}
{"bond": "C-O", "radicals_formed": "[CH2]C + N#CC[O]", "bond_dissociation_enthalpy_kj_per_mol": 371.3}
{"bond": "C-C", "radicals_formed": "[CH3] + [CH2]OCC#N", "bond_dissociation_enthalpy_kj_per_mol": 373.8}
{"bond": "C-H", "radicals_formed": "C[CH]OCC#N + [H]", "bond_dissociation_enthalpy_kj_per_mol": 403.4}
{"bond": "C-H", "radicals_formed": "[CH2]COCC#N + [H]", "bond_dissociation_enthalpy_kj_per_mol": 430.6}
{"bond": "C-C", "radicals_formed": "[CH2]OCC + [C]#N", "bond_dissociation_enthalpy_kj_per_mol": 476.6}

**CS(=O)c1ccc[nH]1**

{"bond": "C-S", "radicals_formed": "[CH3] + O=[S]c1ccc[nH]1", "bond_dissociation_enthalpy_kj_per_mol": 208.7}
{"bond": "C-S", "radicals_formed": "C[S]=O + [c]1ccc[nH]1", "bond_dissociation_enthalpy_kj_per_mol": 307.9}
{"bond": "N-H", "radicals_formed": "CS(=O)C1=CC=C[N]1 + [H]", "bond_dissociation_enthalpy_kj_per_mol": 396.5}
{"bond": "C-H", "radicals_formed": "[CH2]S(=O)c1ccc[nH]1 + [H]", "bond_dissociation_enthalpy_kj_per_mol": 430.7}
{"bond": "C-H", "radicals_formed": "CS(=O)c1c[c]c[nH]1 + [H]", "bond_dissociation_enthalpy_kj_per_mol": 499.0}
{"bond": "C-H", "radicals_formed": "CS(=O)c1[c]cc[nH]1 + [H]", "bond_dissociation_enthalpy_kj_per_mol": 501.3}
{"bond": "C-H", "radicals_formed": "CS(=O)c1cc[c][nH]1 + [H]", "bond_dissociation_enthalpy_kj_per_mol": 501.7}

**CC(=O)Nc1csc(F)n1**

{"bond": "C-N", "radicals_formed": "C[C]=O + [NH]c1csc(F)n1", "bond_dissociation_enthalpy_kj_per_mol": 343.8}
{"bond": "C-C", "radicals_formed": "[CH3] + O=[C]Nc1csc(F)n1", "bond_dissociation_enthalpy_kj_per_mol": 375.8}
{"bond": "N-H", "radicals_formed": "CC(=O)[N]c1csc(F)n1 + [H]", "bond_dissociation_enthalpy_kj_per_mol": 408.5}
{"bond": "C-H", "radicals_formed": "[CH2]C(=O)Nc1csc(F)n1 + [H]", "bond_dissociation_enthalpy_kj_per_mol": 409.4}
{"bond": "C-N", "radicals_formed": "CC([NH])=O + Fc1n[c]cs1", "bond_dissociation_enthalpy_kj_per_mol": 484.1}
{"bond": "C-H", "radicals_formed": "CC(=O)Nc1[c]sc(F)n1 + [H]", "bond_dissociation_enthalpy_kj_per_mol": 501.2}
{"bond": "C-F", "radicals_formed": "CC(=O)Nc1cs[c]n1 + [F]", "bond_dissociation_enthalpy_kj_per_mol": 517.4}

**CSc1cc(C)no1**

{"bond": "C-S", "radicals_formed": "[CH3] + Cc1cc([S])on1", "bond_dissociation_enthalpy_kj_per_mol": 275.2}
{"bond": "C-S", "radicals_formed": "C[S] + Cc1c[c]on1", "bond_dissociation_enthalpy_kj_per_mol": 384.9}
{"bond": "C-H", "radicals_formed": "[CH2]c1cc(SC)on1 + [H]", "bond_dissociation_enthalpy_kj_per_mol": 392.1}
{"bond": "C-H", "radicals_formed": "[CH2]Sc1cc(C)no1 + [H]", "bond_dissociation_enthalpy_kj_per_mol": 399.4}
{"bond": "C-C", "radicals_formed": "CSc1c[c]no1 + [CH3]", "bond_dissociation_enthalpy_kj_per_mol": 458.7}
{"bond": "C-H", "radicals_formed": "CSc1[c]c(C)no1 + [H]", "bond_dissociation_enthalpy_kj_per_mol": 508.2}

**O=[N+]([O-])c1cccc(S(=O)(=O)NCO)c1**

{"bond": "C-N", "radicals_formed": "O=[N+][O-] + O=S(=O)(NCO)c1c[c]ccc1", "bond_dissociation_enthalpy_kj_per_mol": 300.3}
{"bond": "N-S", "radicals_formed": "O=[N+]([O-])c1cccc([S](=O)=O)c1 + [NH]CO", "bond_dissociation_enthalpy_kj_per_mol": 320.2}
{"bond": "C-S", "radicals_formed": "O=[N+]([O-])c1c[c]ccc1 + O=[S](=O)NCO", "bond_dissociation_enthalpy_kj_per_mol": 357.6}
{"bond": "C-N", "radicals_formed": "[NH]S(=O)(=O)c1cccc([N+](=O)[O-])c1 + [CH2]O", "bond_dissociation_enthalpy_kj_per_mol": 386.8}
{"bond": "C-O", "radicals_formed": "[CH2]NS(=O)(=O)c1cccc([N+](=O)[O-])c1 + [OH]", "bond_dissociation_enthalpy_kj_per_mol": 397.6}
{"bond": "C-H", "radicals_formed": "O=[N+]([O-])c1cccc(S(=O)(=O)N[CH]O)c1 + [H]", "bond_dissociation_enthalpy_kj_per_mol": 398.9}
{"bond": "N-H", "radicals_formed": "O=[N+]([O-])c1cccc(S(=O)(=O)[N]CO)c1 + [H]", "bond_dissociation_enthalpy_kj_per_mol": 440.9}
{"bond": "O-H", "radicals_formed": "[O]CNS(=O)(=O)c1cccc([N+](=O)[O-])c1 + [H]", "bond_dissociation_enthalpy_kj_per_mol": 450.4}
{"bond": "C-H", "radicals_formed": "O=[N+]([O-])c1c[c]cc(S(=O)(=O)NCO)c1 + [H]", "bond_dissociation_enthalpy_kj_per_mol": 477.3}
{"bond": "C-H", "radicals_formed": "O=[N+]([O-])c1cc[c]c(S(=O)(=O)NCO)c1 + [H]", "bond_dissociation_enthalpy_kj_per_mol": 482.4}
{"bond": "C-H", "radicals_formed": "O=[N+]([O-])c1[c]ccc(S(=O)(=O)NCO)c1 + [H]", "bond_dissociation_enthalpy_kj_per_mol": 485.6}
{"bond": "C-H", "radicals_formed": "O=[N+]([O-])c1[c]c(S(=O)(=O)NCO)ccc1 + [H]", "bond_dissociation_enthalpy_kj_per_mol": 490.0}

**CC(C)(C)CC(=O)C=CCCO**

{"bond": "C-C", "radicals_formed": "[CH2]C=CC(=O)CC(C)(C)C + [CH2]O", "bond_dissociation_enthalpy_kj_per_mol": 291.8}
{"bond": "C-C", "radicals_formed": "C[C](C)C + [CH2]C(=O)C=CCCO", "bond_dissociation_enthalpy_kj_per_mol": 334.7}
{"bond": "C-C", "radicals_formed": "[CH2]C(C)(C)C + O=[C]C=CCCO", "bond_dissociation_enthalpy_kj_per_mol": 348.4}
{"bond": "C-H", "radicals_formed": "CC(C)(C)CC(=O)C=C[CH]CO + [H]", "bond_dissociation_enthalpy_kj_per_mol": 353.6}
{"bond": "C-C", "radicals_formed": "[CH3] + C[C](C)CC(=O)C=CCCO", "bond_dissociation_enthalpy_kj_per_mol": 359.1}
{"bond": "C-H", "radicals_formed": "CC(C)(C)[CH]C(=O)C=CCCO + [H]", "bond_dissociation_enthalpy_kj_per_mol": 382.9}
{"bond": "C-H", "radicals_formed": "CC(C)(C)CC(=O)C=CC[CH]O + [H]", "bond_dissociation_enthalpy_kj_per_mol": 386.9}
{"bond": "C-C", "radicals_formed": "CC(C)(C)C[C]=O + [CH]=CCCO", "bond_dissociation_enthalpy_kj_per_mol": 398.5}
{"bond": "C-O", "radicals_formed": "[CH2]CC=CC(=O)CC(C)(C)C + [OH]", "bond_dissociation_enthalpy_kj_per_mol": 399.6}
{"bond": "C-C", "radicals_formed": "[CH]=CC(=O)CC(C)(C)C + [CH2]CO", "bond_dissociation_enthalpy_kj_per_mol": 427.0}
{"bond": "C-H", "radicals_formed": "[CH2]C(C)(C)CC(=O)C=CCCO + [H]", "bond_dissociation_enthalpy_kj_per_mol": 429.9}
{"bond": "O-H", "radicals_formed": "CC(C)(C)CC(=O)C=CCC[O] + [H]", "bond_dissociation_enthalpy_kj_per_mol": 443.1}
{"bond": "C-H", "radicals_formed": "CC(C)(C)CC(=O)C=[C]CCO + [H]", "bond_dissociation_enthalpy_kj_per_mol": 444.9}
{"bond": "C-H", "radicals_formed": "CC(C)(C)CC(=O)[C]=CCCO + [H]", "bond_dissociation_enthalpy_kj_per_mol": 453.3}